Computed reaction energies (gas phase, 298.15 K, machine-learned potential, ±0.03 eV)

reaction	ΔH (eV)	ΔG (eV)
NCc1cnccc1O + methane, C = methylamine, CN + Cc1cnccc1O	0.405	0.278
NCc1cnccc1[N+](=O)[O-] + nitric acid, O[N+](=O)[O-] = NCc1cncc([N+](=O)[O-])c1[N+](=O)[O-] + water, O	-0.866	-0.815
Nc1ccncc1C=O + nitric acid, O[N+](=O)[O-] = Nc1ccnc([N+](=O)[O-])c1C=O + water, O	-1.062	-1.006
Nc1ccncc1F + nitric acid, O[N+](=O)[O-] = Nc1c(F)cncc1[N+](=O)[O-] + water, O	-1.305	-1.250
Nc1ccncc1N + nitric acid, O[N+](=O)[O-] = Nc1ccnc([N+](=O)[O-])c1N + water, O	-1.331	-1.254
Nc1ccncc1[N+](=O)[O-] + nitric acid, O[N+](=O)[O-] = Nc1cc([N+](=O)[O-])ncc1[N+](=O)[O-] + water, O	-1.167	-1.103
Nc1cnccc1F + nitric acid, O[N+](=O)[O-] = Nc1cnc([N+](=O)[O-])cc1F + water, O	-1.263	-1.206
O=C(O)c1ccncc1-c1ccccc1 + nitric acid, O[N+](=O)[O-] = O=C(O)c1ccncc1-c1ccccc1[N+](=O)[O-] + water, O	-1.223	-1.137
O=C(O)c1ccncc1Br + methylamine, CN = CNC(=O)c1ccncc1Br + water, O	-0.409	-0.388
O=C(O)c1ccncc1C(=O)O = O=C(O)c1ccncc1 + carbon dioxide, O=C=O	-0.481	-0.953
O=C(O)c1ccncc1C(F)(F)F + methylamine, CN = CNC(=O)c1ccncc1C(F)(F)F + water, O	-0.422	-0.403
O=C(O)c1ccncc1CO + nitric acid, O[N+](=O)[O-] = O=C(O)c1cc([N+](=O)[O-])ncc1CO + water, O	-1.182	-1.124